Isomers (calculated, isolated molecules, 298.15 K):

C10H19NO (±0.5 kcal/mol):

isomer	enthalpy above the lowest of these (kcal/mol)
CC(C)(C)[C@@H]1CNC[C@@H](C=O)C1	0.0
CCO[C@@H]1CC[C@@H]2NCC[C@@H]2C1	3.6
CCO[C@@H]1CN[C@@H]2CCC[C@H]2C1	4.8
CC(C)[C@@H]1CCCNC[C@H]1C=O	8.6
CN(C)[C@@H]1CO[C@@H]2CCCC[C@H]12	8.8
C1CCC[C@@H]2NCOC[C@H]2CC1	9.1

C12H18ClF3N4O (±0.3 kcal/mol):

isomer	enthalpy above the lowest of these (kcal/mol)
C[C@@]1(CCc2nc[nH]n2)CC[C@@H](Cl)N(C(F)(F)F)[C@@H](O)C1	0.0
C[C@@]1(CCc2nc[nH]n2)CC[C@H](Cl)N(C(F)(F)F)[C@H](O)C1	2.6
C[C@@]1(CCc2nc[nH]n2)CC[C@@H](Cl)N(C(F)(F)F)[C@H](O)C1	2.7
C[C@@]1(CCc2nc[nH]n2)CC[C@H](Cl)N(C(F)(F)F)[C@@H](O)C1	3.6

C6H11NO3 (±0.2 kcal/mol):

isomer	enthalpy above the lowest of these (kcal/mol)
CO[C@@H]1C(=O)N[C@@H]1CCO	0.0
CO[C@@H]1C(=O)N[C@H]1CCO	1.5